**Reaction enthalpies from bond strengths, computed (isolated molecules, 298.15 K, bond dissociation enthalpies in kcal/mol, from a machine-learned potential, ±0.5 kcal/mol)**

OC(CC1CO1)OC(F)(F)F + N → NOC(F)(F)F + OCCC1CO1; broken O-C in OC(CC1CO1)OC(F)(F)F 99.8, N-H in N 107.2; formed O-N in NOC(F)(F)F 66.6, C-H in OCCC1CO1 92.9; ΔH 207.0 - 159.5 = 47.5 kcal/mol